Conformers (calculated, isolated molecules, atoms numbered as in the SMILES, hydrogens last, ±0.1 kcal/mol):

Oc1cccc(NCc2ccccc2)c1:

conformer,shape,ΔE (kcal/mol)
1,H16-O1-C2-C3 0°; C5-C6-N7-C8 -163°; C6-N7-C8-C9 -81°; N7-C8-C9-C10 152°,0.00
2,H16-O1-C2-C3 1°; C5-C6-N7-C8 -20°; C6-N7-C8-C9 81°; N7-C8-C9-C10 -154°,0.05
3,H16-O1-C2-C3 1°; C5-C6-N7-C8 -164°; C6-N7-C8-C9 173°; N7-C8-C9-C10 71°,0.08
4,H16-O1-C2-C3 -179°; C5-C6-N7-C8 -19°; C6-N7-C8-C9 81°; N7-C8-C9-C10 27°,0.47
5,H16-O1-C2-C3 -180°; C5-C6-N7-C8 162°; C6-N7-C8-C9 -172°; N7-C8-C9-C10 106°,0.52

CS(=O)(=O)[C@@H]1N[C@@H]2CSCC[C@@H]12:

conformer,shape,ΔE (kcal/mol)
1,C1-S2-C5-N6 49°; N6 on C7 equatorial; C5 on C12 equatorial,0.00
2,C1-S2-C5-N6 -54°; N6 on C7 equatorial; C5 on C12 equatorial,1.14
3,C1-S2-C5-N6 -73°; N6 on C7 equatorial; C5 on C12 equatorial,2.42
4,C1-S2-C5-N6 -179°; N6 on C7 equatorial; C5 on C12 equatorial,2.49
5,C1-S2-C5-N6 50°,3.33

CS(=O)(=O)[C@@H]1N[C@@H]2CSCC[C@H]12:

conformer,shape,ΔE (kcal/mol)
1,C1-S2-C5-N6 42°,0.00
2,C1-S2-C5-N6 -65°,0.05
3,C1-S2-C5-N6 30°,1.73
4,C1-S2-C5-N6 179°,1.84
5,C1-S2-C5-N6 -82°,2.98

CS(=O)(=O)[C@@H]1N[C@H]2CSCC[C@@H]21:

conformer,shape,ΔE (kcal/mol)
1,C1-S2-C5-N6 -77°; N6 on C7 equatorial; C5 on C12 equatorial,0.00
2,C1-S2-C5-N6 -179°; N6 on C7 equatorial; C5 on C12 equatorial,0.20
3,C1-S2-C5-N6 51°; N6 on C7 equatorial; C5 on C12 equatorial,2.14
4,C1-S2-C5-N6 -61°; N6 on C7 equatorial; C5 on C12 equatorial,2.48
5,C1-S2-C5-N6 -177°,2.65

CS(=O)(=O)[C@@H]1N[C@H]2CSCC[C@H]21:

conformer,shape,ΔE (kcal/mol)
1,C1-S2-C5-N6 -180°,0.00
2,C1-S2-C5-N6 -74°,0.09
3,C1-S2-C5-N6 -54°,0.67
4,C1-S2-C5-N6 58°,0.77
5,C1-S2-C5-N6 -177°,0.83

C=C[C@@H](O/C=C/S(C)(=O)=O)C(=O)O:

conformer,shape,ΔE (kcal/mol)
1,C1-C2-C3-O4 134°; C2-C3-O4-C5 -175°; C3-O4-C5-C6 1°; C5-C6-S7-C8 -113°; C2-C3-C11-O12 99°,0.00
2,C1-C2-C3-O4 -2°; C2-C3-O4-C5 -83°; C3-O4-C5-C6 7°; C5-C6-S7-C8 -112°; C2-C3-C11-O12 58°,1.18
3,C1-C2-C3-O4 -1°; C2-C3-O4-C5 -167°; C3-O4-C5-C6 -175°; C5-C6-S7-C8 112°; C2-C3-C11-O12 -120°,1.30
4,C1-C2-C3-O4 3°; C2-C3-O4-C5 -165°; C3-O4-C5-C6 -175°; C5-C6-S7-C8 112°; C2-C3-C11-O12 63°,1.50
5,C1-C2-C3-O4 -119°; C2-C3-O4-C5 -168°; C3-O4-C5-C6 -175°; C5-C6-S7-C8 -108°; C2-C3-C11-O12 -106°,1.95